A relaxed molecule: calculated positions (Å); atoms in no particular order

28
C12H13ClO2
H -2.163 2.485 -1.635
H -2.362 -2.553 -1.590
H -1.382 0.411 -0.529
C 1.002 -1.224 -0.216
C -1.307 -2.676 -1.366
O 1.530 -1.246 -1.300
H 0.421 -0.071 2.864
C 0.507 1.240 0.072
H 1.207 -2.341 2.310
C 1.310 2.375 0.042
C 0.107 -0.509 1.919
C 0.967 -0.025 0.740
H 0.622 -3.354 0.152
H -0.546 -2.551 2.438
H -0.934 -0.234 1.751
C -0.748 1.290 -0.537
H -1.032 -3.728 -1.469
O -1.127 -2.246 -0.025
H 2.288 2.351 0.503
Cl -0.926 5.017 -1.945
C 0.244 -2.038 1.894
C 0.877 3.544 -0.575
C -0.373 3.569 -1.171
C -1.194 2.447 -1.159
H -0.711 -2.085 -2.063
C 0.217 -2.376 0.419
H 1.502 4.425 -0.598
H 2.001 0.107 1.073

Bonds of each atom but hydrogen, with their lengths:
C4: O6 1.206, C12 1.534, C26 1.532
C5: H2 1.086, H17 1.092, O18 1.420, H25 1.091
O6: C4 1.206
C8: C10 1.391, C12 1.503, C16 1.396
C10: C8 1.391, H19 1.081, C22 1.391
C11: H7 1.088, C12 1.537, H15 1.090, C21 1.535
C12: C4 1.534, C8 1.503, C11 1.537, H28 1.094
C16: H3 1.084, C8 1.396, C24 1.387
O18: C5 1.420, C26 1.421
Cl20: C23 1.733
C21: H9 1.092, C11 1.535, H14 1.088, C26 1.513
C22: C10 1.391, C23 1.385, H27 1.080
C23: Cl20 1.733, C22 1.385, C24 1.390
C24: H1 1.080, C16 1.387, C23 1.390
C26: C4 1.532, H13 1.092, O18 1.421, C21 1.513

Double bond: C4=O6
Aromatic bonds: C8:C10, C8:C16, C10:C22, C16:C24, C22:C23, C23:C24

SMILES: CO[C@@H]1CC[C@H](c2ccc(Cl)cc2)C1=O

Atoms in the order of the SMILES: C5, O18, C26, C21, C11, C12, C8, C10, C22, C23, Cl20, C24, C16, C4, O6